## Computed bonds broken and formed (isolated molecules, 298.15 K, bond dissociation enthalpies in kcal/mol, from a machine-learned potential, ±0.5 kcal/mol)

CS(=O)(=O)CCO + CCl -> CC(O)CS(C)(=O)=O + Cl; broken C-H in CS(=O)(=O)CCO 92.2, C-Cl in CCl 83.6; formed C-C in CC(O)CS(C)(=O)=O 84.7, H-Cl in Cl 103.0; ΔH 175.8 - 187.7 = -11.9 kcal/mol

CS(=O)(=O)CCS + C -> CS(C)(=O)=O + CCS; broken S-C in CS(=O)(=O)CCS 70.6, C-H in C 104.7; formed S-C in CS(C)(=O)=O 72.3, C-H in CCS 100.6; ΔH 175.3 - 172.9 = 2.4 kcal/mol

CS(=O)(=O)CCc1ccc(N)cc1 + Cl -> CS(=O)(=O)CCc1ccc(N)cc1Cl + [H][H]; broken C-H in CS(=O)(=O)CCc1ccc(N)cc1 112.2, Cl-H in Cl 103.0; formed C-Cl in CS(=O)(=O)CCc1ccc(N)cc1Cl 97.6, H-H in [H][H] 104.1; ΔH 215.2 - 201.7 = 13.5 kcal/mol